Proton affinities (calculated, gas phase, 298.15 K, machine-learned potential, ±0.02 eV):

**C#CCCC(C)CN**

ion formed	atom	proton affinity (eV)
C#CCCC(C)C[NH3+]	N	9.854

**C#CCCC(C)N**

ion formed	atom	proton affinity (eV)
C#CCCC(C)[NH3+]	N	9.814

**C#CCCC(C)N(C)C**

ion formed	atom	proton affinity (eV)
C#CCCC(C)[NH+](C)C	N	10.151

**C#CCCC(C)OOC**

ion formed	atom	proton affinity (eV)
C#CCCC(C)[OH+]OC	O	8.638
C#CCCC(C)O[OH+]C	O	8.587

**C#CCCC(C)S**

ion formed	atom	proton affinity (eV)
C#CCCC(C)[SH2+]	S	8.547

**C=CC(C)CCC#N**

ion formed	atom	proton affinity (eV)
C=CC(C)CCC#[NH+]	N	8.356

**C=CC(C)CCC(=O)O**

ion formed	atom	proton affinity (eV)
C=CC(C)CCC(O)=[OH+]	O	8.678

**C=CC(C)CCC(C)=O**

ion formed	atom	proton affinity (eV)
C=CC(C)CCC(C)=[OH+]	O	8.773